Computed enthalpies of isomers (gas phase, 298.15 K)

C8H15FO (±1.9 kJ/mol)

| isomer | ΔH relative to the lowest isomer listed (kJ/mol) |
| --- | --- |
| C[C@]1(O)CCC[C@H](F)CC1 | 0.0 |
| CC(C)C[C@H](CF)CC=O | 47.7 |
| CC(C)(C)[C@H](F)C[C@@H]1CO1 | 117.1 |

C19H24F3NO (±4 kJ/mol)

| isomer | ΔH relative to the lowest isomer listed (kJ/mol) |
| --- | --- |
| CC(C)c1[nH]c2cc(O)c([C@H](C)C3CCCC3)cc2c1C(F)(F)F | 0.0 |
| Cc1c([C@H](C)[C@H]2CC[C@@H]3N[C@@H]3[C@H]2C(F)F)ccc2c1OC[C@H](F)C2 | 180.7 |